Reaction enthalpies from bond strengths, computed (gas phase, 298.15 K, bond dissociation enthalpies in kJ/mol, machine-learned potential, ±2 kJ/mol)

CSCC(=O)NC[N+](=O)[O-] + O (water) -> CSCC(=O)NCO + O=[NH+][O-]; broken C-N in CSCC(=O)NC[N+](=O)[O-] 235, O-H in O (water) 496; formed C-O in CSCC(=O)NCO 388, N-H in O=[NH+][O-] 294; ΔH 731 - 682 = 49 kJ/mol

CSCC(=O)NCc1ccc(C#N)cc1 + OO (hydrogen peroxide) -> CSCC(=O)O + N#Cc1ccc(CNO)cc1; broken C-N in CSCC(=O)NCc1ccc(C#N)cc1 415, O-O in OO (hydrogen peroxide) 210; formed C-O in CSCC(=O)O 453, N-O in N#Cc1ccc(CNO)cc1 265; ΔH 625 - 718 = -93 kJ/mol

CSCNC(=O)CC(N)=O + [H][H] (hydrogen) -> CC(N)=O (acetamide) + CSCNC=O; broken C-C in CSCNC(=O)CC(N)=O 363, H-H in [H][H] (hydrogen) 435; formed C-H in CC(N)=O (acetamide) 412, C-H in CSCNC=O 394; ΔH 798 - 806 = -8 kJ/mol